**Bond dissociation enthalpies, calculated (gas phase, 298.15 K, some bonds left out, ±0.5 kcal/mol)**

**CC(=O)CC#CCN(C)C**

bond  radicals formed                            bond dissociation enthalpy (kcal/mol)
C-C   methyl radical, [CH3] + CN(C)CC#CC[C]=O    85.4
C-C   acetyl radical, C[C]=O + [CH2]C#CCN(C)C    71.5
C-C   [CH2]C(C)=O + [C]#CCN(C)C                  117.3
C-C   [C]#CCC(C)=O + [CH2]N(C)C                  116.5
C-N   [CH2]C#CCC(C)=O + C[N]C                    67.9
C-N   C[N]CC#CCC(C)=O + methyl radical, [CH3]    80.4
C-H   [CH2]C(=O)CC#CCN(C)C + hydrogen atom, [H]  96.0
C-H   CC(=O)[CH]C#CCN(C)C + hydrogen atom, [H]   82.9
C-H   CC(=O)CC#C[CH]N(C)C + hydrogen atom, [H]   81.2
C-H   [CH2]N(C)CC#CCC(C)=O + hydrogen atom, [H]  93.8

**C#Cc1nnc(CCO)nc1[N+](=O)[O-]**

bond  radicals formed                                           bond dissociation enthalpy (kcal/mol)
C-C   [C]#C + O=[N+]([O-])c1[c]nnc(CCO)n1                       134.0
C-C   C#Cc1nn[c]nc1[N+](=O)[O-] + [CH2]CO                       108.9
C-C   C#Cc1nnc([CH2])nc1[N+](=O)[O-] + [CH2]O                   77.8
C-O   C#Cc1nnc(C[CH2])nc1[N+](=O)[O-] + hydroxyl radical, [OH]  96.6
C-H   [C]#Cc1nnc(CCO)nc1[N+](=O)[O-] + hydrogen atom, [H]       134.8
C-H   C#Cc1nnc([CH]CO)nc1[N+](=O)[O-] + hydrogen atom, [H]      89.9
C-H   C#Cc1nnc(C[CH]O)nc1[N+](=O)[O-] + hydrogen atom, [H]      94.9
O-H   C#Cc1nnc(CC[O])nc1[N+](=O)[O-] + hydrogen atom, [H]       107.4

**O=CCCC(=O)C1CC1**

bond  radicals formed                            bond dissociation enthalpy (kcal/mol)
C-C   formyl radical, [CH]=O + [CH2]CC(=O)C1CC1  84.8
C-C   [CH2]C=O + [CH2]C(=O)C1CC1                 78.7
C-C   [CH2]CC=O + O=[C]C1CC1                     85.8
C-C   O=[C]CCC=O + [CH]1CC1                      97.1
C-H   O=[C]CCC(=O)C1CC1 + hydrogen atom, [H]     90.0
C-H   O=C[CH]CC(=O)C1CC1 + hydrogen atom, [H]    91.8
C-H   O=CC[CH]C(=O)C1CC1 + hydrogen atom, [H]    93.5
C-H   O=CCCC(=O)[C]1CC1 + hydrogen atom, [H]     105.4
C-H   O=CCCC(=O)C1[CH]C1 + hydrogen atom, [H]    109.4

**CC(C)(C)C1CCN(C#N)C(=O)C1**

bond  radicals formed                                     bond dissociation enthalpy (kcal/mol)
C-C   methyl radical, [CH3] + C[C](C)C1CCN(C#N)C(=O)C1    86.1
C-C   tert-butyl radical, C[C](C)C + N#CN1CC[CH]CC1=O     84.0
C-N   CC(C)(C)C1CC[N]C(=O)C1 + [C]#N                      115.5
C-H   [CH2]C(C)(C)C1CCN(C#N)C(=O)C1 + hydrogen atom, [H]  101.7
C-H   CC(C)(C)[C]1CCN(C#N)C(=O)C1 + hydrogen atom, [H]    96.7
C-H   CC(C)(C)C1[CH]CN(C#N)C(=O)C1 + hydrogen atom, [H]   99.2
C-H   CC(C)(C)C1C[CH]N(C#N)C(=O)C1 + hydrogen atom, [H]   94.6
C-H   CC(C)(C)C1[CH]C(=O)N(C#N)CC1 + hydrogen atom, [H]   92.5

**O=C1OC(Br)CC1Br**

bond  radicals formed                          bond dissociation enthalpy (kcal/mol)
C-Br  O=C1O[CH]CC1Br + bromine atom, [Br]      67.9
C-Br  O=C1[CH]CC(Br)O1 + bromine atom, [Br]    61.2
C-H   O=C1O[C](Br)CC1Br + hydrogen atom, [H]   98.1
C-H   O=C1OC(Br)[CH]C1Br + hydrogen atom, [H]  96.2
C-H   O=C1OC(Br)C[C]1Br + hydrogen atom, [H]   91.6

**COC=C(CC(C)=O)C1CC1**

bond  radicals formed                               bond dissociation enthalpy (kcal/mol)
C-O   methyl radical, [CH3] + CC(=O)CC(=C[O])C1CC1  55.6
C-O   methoxy radical, C[O] + [CH]=C(CC(C)=O)C1CC1  100.4
C-C   COC=[C]C1CC1 + [CH2]C(C)=O                    92.1
C-C   [CH2]C(=COC)C1CC1 + acetyl radical, C[C]=O    69.2
C-C   COC=C(C[C]=O)C1CC1 + methyl radical, [CH3]    84.6
C-C   COC=[C]CC(C)=O + [CH]1CC1                     109.7
C-H   [CH2]OC=C(CC(C)=O)C1CC1 + hydrogen atom, [H]  96.9
C-H   CO[C]=C(CC(C)=O)C1CC1 + hydrogen atom, [H]    108.6
C-H   COC=C([CH]C(C)=O)C1CC1 + hydrogen atom, [H]   81.4
C-H   [CH2]C(=O)CC(=COC)C1CC1 + hydrogen atom, [H]  95.9
C-H   COC=C(CC(C)=O)[C]1CC1 + hydrogen atom, [H]    94.7
C-H   COC=C(CC(C)=O)C1[CH]C1 + hydrogen atom, [H]   108.2

**O=[N+]([O-])c1ccc(NC(=S)NS)cc1**

bond  radicals formed                                            bond dissociation enthalpy (kcal/mol)
C-N   O=[N+]([O-])c1cc[c]cc1 + [NH]C(=S)NS                       96.2
C-N   [NH]c1ccc([N+](=O)[O-])cc1 + S=[C]NS                       79.0
C-N   O=[N+]([O-])c1ccc(N[C]=S)cc1 + [NH]S                       73.1
N-S   [NH]C(=S)Nc1ccc([N+](=O)[O-])cc1 + sulfanyl radical, [SH]  58.1
C-H   O=[N+]([O-])c1[c]cc(NC(=S)NS)cc1 + hydrogen atom, [H]      115.5
C-H   O=[N+]([O-])c1c[c]c(NC(=S)NS)cc1 + hydrogen atom, [H]      108.0
N-H   O=[N+]([O-])c1ccc([N]C(=S)NS)cc1 + hydrogen atom, [H]      93.4
N-H   O=[N+]([O-])c1ccc(NC(=S)[N]S)cc1 + hydrogen atom, [H]      82.3
S-H   O=[N+]([O-])c1ccc(NC(=S)N[S])cc1 + hydrogen atom, [H]      71.1
C-N   O=[N+][O-] + S=C(NS)Nc1cc[c]cc1                            74.4

**CC1CC(CO)(S(N)(=O)=O)C(F)S1**

bond  radicals formed                                        bond dissociation enthalpy (kcal/mol)
C-C   methyl radical, [CH3] + NS(=O)(=O)C1(CO)C[CH]SC1F      84.2
C-C   CC1C[C](S(N)(=O)=O)C(F)S1 + [CH2]O                     86.5
C-O   [CH2]C1(S(N)(=O)=O)CC(C)SC1F + hydroxyl radical, [OH]  96.8
C-S   CC1C[C](CO)C(F)S1 + N[S](=O)=O                         73.2
N-S   CC1CC(CO)([S](=O)=O)C(F)S1 + amino radical, [NH2]      78.0
C-F   CC1CC(CO)(S(N)(=O)=O)[CH]S1 + fluorine atom, [F]       101.6
C-H   [CH2]C1CC(CO)(S(N)(=O)=O)C(F)S1 + hydrogen atom, [H]   101.1
C-H   C[C]1CC(CO)(S(N)(=O)=O)C(F)S1 + hydrogen atom, [H]     92.9
C-H   CC1[CH]C(CO)(S(N)(=O)=O)C(F)S1 + hydrogen atom, [H]    99.1
C-H   CC1CC([CH]O)(S(N)(=O)=O)C(F)S1 + hydrogen atom, [H]    96.5
O-H   CC1CC(C[O])(S(N)(=O)=O)C(F)S1 + hydrogen atom, [H]     108.9
N-H   CC1CC(CO)(S([NH])(=O)=O)C(F)S1 + hydrogen atom, [H]    110.1
C-H   CC1CC(CO)(S(N)(=O)=O)[C](F)S1 + hydrogen atom, [H]     97.7